Reaction thermochemistry (computed, gas phase, 298.15 K, from a machine-learned potential, ±0.5 kcal/mol):

{"reaction": "BrCC=CC1CC1 + Br (hydrogen bromide) -> BrCC(Br)CC1CC1", "reaction_enthalpy_kcal_per_mol": -17.6}
{"reaction": "BrCC=CC1CC1 + [H][H] (hydrogen) -> BrCCCC1CC1", "reaction_enthalpy_kcal_per_mol": -28.8}